## Electron affinities of radicals (calculated, gas phase, 298.15 K, from a machine-learned potential, ±0.02 eV)

| radical | anion | electron affinity (eV) |
| --- | --- | --- |
| C1[N]CC2CCOC2N1 | C1[N-]CC2CCOC2N1 | 1.188 |
| C1[N]C2OCCC2CN1 | C1[N-]C2OCCC2CN1 | 1.346 |